Geometry and vibrations, calculated (gas phase, Å, at the energy minimum)

**OB(O)[C@]12CC[C@H]3NCSC[C@@]31CCS2, C9H16BNO2S2**

Frequencies (harmonic, cm-1): 44, 74, 104, 139, 147, 172, 205, 234, 284, 304, 312, 327, 350, 363, 400, 440, 482, 498, 529, 548, 580, 610, 672, 688, 690, 701, 706, 750, 785, 810, 839, 860, 888, 912, 930, 969, 983, 1003, 1017, 1026, 1040, 1056, 1073, 1085, 1096, 1112, 1134, 1162, 1180, 1212, 1234, 1249, 1269, 1272, 1277, 1299, 1305, 1323, 1331, 1362, 1379, 1390, 1413, 1423, 1463, 1467, 1484, 1487, 1498, 1506, 1520, 2946, 2966, 3036, 3058, 3068, 3072, 3076, 3098, 3101, 3111, 3122, 3123, 3134, 3499, 3739, 3846
Zero-point energy: 7.034 eV
Entropy at 298.15 K (vibrations below 60 cm^-1 counted as 60): 485.0 J/(mol K)
Rotational constants (GHz): 0.694, 0.437, 0.410

31
C9H16BNO2S2
S -2.0577 2.1608 -0.3019
H 1.3215 -2.6009 0.4671
H -0.0670 -1.9970 2.2663
B 0.2692 -1.6293 -1.7225
H 1.5282 1.1218 1.3152
H 1.5886 2.4141 -1.4435
H 0.4544 2.3819 0.7185
C 2.0043 1.7668 -0.6733
H -1.5465 0.1571 -1.5219
H 2.9204 2.2176 -0.2999
H 0.8294 -0.5064 2.5259
C 1.0010 1.4855 0.4339
H -0.4605 1.4914 -1.9108
H 2.3863 -1.2944 0.9557
H 1.0733 -0.7402 -3.2200
C 0.9849 -0.7272 -0.6228
C 0.3588 -1.1290 1.7651
H -3.2239 0.3270 0.6842
N -1.4618 0.6111 1.8464
H -0.9519 -3.0945 -2.0394
O -0.5684 -2.6199 -1.2980
C -0.7055 -0.3281 1.0318
C 1.3659 -1.5312 0.6621
C -2.5899 1.1284 1.0858
H -1.3822 -1.0408 0.5344
C -0.9466 0.9617 -1.0907
C 0.0523 0.3976 -0.0822
O 0.4311 -1.4425 -3.0584
H -1.8139 0.1422 2.6733
H -3.1966 1.7767 1.7147
S 2.4029 0.1396 -1.3951

**OB(O)[C@]12CC[C@@H]3NCSC[C@@]31CCS2, C9H16BNO2S2**

Frequencies (harmonic, cm-1): 34, 68, 107, 130, 144, 182, 201, 227, 270, 280, 298, 338, 352, 364, 401, 443, 474, 509, 535, 557, 591, 614, 677, 689, 702, 708, 712, 728, 774, 776, 804, 844, 866, 892, 960, 967, 973, 1003, 1015, 1034, 1039, 1058, 1060, 1079, 1105, 1125, 1137, 1170, 1190, 1215, 1220, 1256, 1270, 1279, 1291, 1306, 1314, 1319, 1342, 1350, 1374, 1382, 1412, 1425, 1464, 1476, 1491, 1496, 1506, 1512, 1518, 3035, 3050, 3060, 3065, 3069, 3070, 3075, 3092, 3103, 3107, 3124, 3125, 3131, 3531, 3712, 3848
Zero-point energy: 7.044 eV
Entropy at 298.15 K (vibrations below 60 cm^-1 counted as 60): 487.1 J/(mol K)
Rotational constants (GHz): 0.747, 0.427, 0.383

31
C9H16BNO2S2
H -2.3740 -1.7632 -1.9423
H 0.0580 -2.7361 1.3850
H 0.4944 -1.9085 -1.5148
S -1.9072 -1.7567 0.3975
H 1.6788 -1.9076 -0.2152
C 2.6306 1.3092 0.8694
O -1.8219 1.3120 -2.2768
H -0.4192 -3.5875 -0.0837
H 3.6524 1.3981 1.2303
C 0.6317 -1.7108 -0.4487
H 0.7997 0.3835 -2.1564
H 0.1844 -0.6880 1.9437
B -1.8444 0.0595 -1.7378
C -0.2955 -2.6047 0.3639
H 0.5340 1.7096 -1.0400
H -2.1735 1.3168 -3.1701
C -1.6619 1.0314 0.6974
N 1.8974 0.4049 1.7165
O -2.3178 -0.9677 -2.4886
C 0.5202 0.1406 1.3188
H -0.6607 1.3999 2.6273
C 0.9500 0.7053 -1.1255
H -1.9323 1.9084 0.1118
C 0.2604 -0.2615 -0.1598
H 2.4045 -0.4669 1.7915
C -1.2911 -0.1372 -0.2547
H 0.0448 2.2489 1.2687
H -2.5285 0.7638 1.2988
C -0.4254 1.3129 1.5691
H 2.1711 2.2959 0.9009
S 2.7409 0.7957 -0.8762

**O/N=C/[C@H]1CCC[C@@]1(F)Sc1cnnc(NO)c1, C10H13FN4O2S**

Frequencies (harmonic, cm-1): 24, 30, 42, 66, 78, 104, 149, 164, 198, 203, 213, 227, 245, 300, 305, 328, 358, 368, 405, 410, 426, 462, 474, 486, 520, 563, 576, 619, 649, 706, 757, 780, 830, 848, 877, 904, 911, 926, 934, 951, 956, 956, 988, 1014, 1033, 1046, 1050, 1099, 1123, 1137, 1150, 1162, 1212, 1220, 1220, 1256, 1278, 1301, 1303, 1310, 1341, 1347, 1356, 1377, 1405, 1450, 1456, 1478, 1484, 1497, 1515, 1582, 1619, 1700, 3056, 3057, 3076, 3105, 3111, 3120, 3126, 3134, 3196, 3245, 3528, 3825, 3833
Zero-point energy: 6.463 eV
Entropy at 298.15 K (vibrations below 60 cm^-1 counted as 60): 556.5 J/(mol K)
Rotational constants (GHz): 0.555, 0.297, 0.264

31
C10H13FN4O2S
N -3.6219 0.1719 1.2294
C 2.2109 0.3773 -2.0724
O -1.0619 -3.2366 0.2462
C 1.0480 0.5799 -1.1151
H 0.9263 -0.0341 0.9432
H -1.4439 3.0726 3.1276
H 3.2243 -0.5856 0.9528
C -2.7797 -0.3882 -0.8310
H 2.3299 1.2303 -2.7369
F 1.2298 1.8316 -0.5146
H -2.8840 -1.0232 -1.6998
H 4.2366 -0.2998 -1.5994
N -2.7150 1.8078 2.5450
H 0.6233 -2.3197 -1.1160
C -1.6967 0.4968 -0.7094
C 3.3753 0.1498 -1.1109
H 2.9413 -1.8032 -0.2762
C 0.4547 -1.7153 -0.2262
H 2.0247 -0.5154 -2.6726
C -2.6351 1.0476 1.3732
H -1.7442 -3.3331 0.9152
H 3.6863 1.1029 -0.6871
S -0.5129 0.5536 -2.0142
O -1.4269 2.1155 3.0559
C 2.7767 -0.7552 -0.0231
C -1.6300 1.2683 0.4262
H -3.2112 1.2797 3.2527
H -0.8449 1.9850 0.6019
N -0.4212 -2.0550 0.6332
N -3.7066 -0.5338 0.1015
C 1.2481 -0.4722 0.0009

**O/N=C\[C@H]1CCC[C@@]1(F)Sc1cnnc(NO)c1, C10H13FN4O2S**

Frequencies (harmonic, cm-1): 31, 35, 54, 61, 85, 109, 149, 151, 177, 209, 214, 227, 242, 288, 310, 329, 366, 402, 412, 432, 439, 464, 478, 503, 572, 594, 615, 640, 667, 709, 757, 802, 824, 828, 874, 887, 904, 916, 926, 929, 942, 955, 974, 1014, 1034, 1049, 1052, 1083, 1120, 1127, 1151, 1168, 1215, 1217, 1228, 1254, 1286, 1300, 1304, 1332, 1342, 1347, 1356, 1377, 1406, 1409, 1455, 1477, 1486, 1497, 1517, 1581, 1619, 1705, 3061, 3068, 3080, 3115, 3125, 3135, 3143, 3162, 3201, 3242, 3530, 3822, 3828
Zero-point energy: 6.478 eV
Entropy at 298.15 K (vibrations below 60 cm^-1 counted as 60): 554.6 J/(mol K)
Rotational constants (GHz): 0.611, 0.293, 0.268

31
C10H13FN4O2S
O 1.1198 -1.4304 1.6288
H 1.3682 -1.5684 2.5468
O 2.8890 3.2917 0.5587
N -0.1476 -2.0221 1.5727
C -0.1200 -2.0487 -1.9874
H -2.8017 -1.1979 -1.5691
H -1.7591 0.5335 2.9189
C -0.8289 0.9617 2.5732
H 0.8049 -0.7064 -0.4978
H -1.7367 -2.3385 -3.4520
C -0.7170 -1.8367 0.4453
C 1.5165 1.9449 1.8771
H 3.5109 2.8894 -0.0522
H 0.8024 2.1003 -0.1604
H -0.3358 -3.0722 -1.6834
C -2.0833 -0.6180 -2.1504
C -1.0925 0.0310 -1.1995
C 0.5752 1.8084 0.8518
N 1.2841 1.6477 3.1497
C -0.6378 1.2749 1.2195
C -1.1808 -1.5308 -2.9818
N 0.0978 1.1514 3.4992
H 0.8737 -2.0475 -2.4279
H 3.2105 2.7998 2.4488
H -2.6242 0.1261 -2.7312
H -1.6973 -2.2954 0.3788
N 2.8294 2.3557 1.6222
F -0.2940 0.8922 -1.9632
S -1.9489 0.9664 0.0796
H -0.7067 -0.9490 -3.7693
C -0.1701 -1.1131 -0.7457

**ONC1CCCCC1, C6H13NO**

Frequencies (harmonic, cm-1): 108, 147, 230, 238, 307, 348, 372, 437, 463, 491, 560, 801, 812, 858, 894, 907, 916, 943, 1000, 1032, 1052, 1079, 1098, 1115, 1149, 1182, 1234, 1271, 1289, 1296, 1332, 1340, 1364, 1373, 1387, 1387, 1395, 1421, 1488, 1492, 1494, 1499, 1502, 1514, 2974, 3018, 3022, 3022, 3026, 3029, 3068, 3077, 3080, 3084, 3094, 3470, 3842
Zero-point energy: 5.233 eV
Entropy at 298.15 K (vibrations below 60 cm^-1 counted as 60): 362.7 J/(mol K)
Rotational constants (GHz): 3.977, 1.351, 1.088

21
C6H13NO
C 0.0503 1.3808 1.2150
H -1.3555 1.8606 -0.3569
C -0.7288 -0.1901 -0.5832
H -0.7414 1.0631 1.8996
C 0.5090 -1.0459 -0.3702
H 1.6115 0.5861 2.4785
C -0.4507 1.2624 -0.2215
C 1.2846 0.5140 1.4403
H 0.2692 2.4237 1.4471
H -1.5345 -0.5708 0.0596
N -1.1450 -0.2352 -1.9827
H 1.2849 -0.6979 -1.0587
H 0.2835 -2.0814 -0.6245
H 0.3031 1.6541 -0.9099
H 1.8996 -1.5458 1.2022
C 1.0044 -0.9376 1.0681
H 0.2441 -1.3412 1.7434
O -1.7390 -1.5258 -2.2228
H -1.9326 0.3971 -2.0877
H 2.1045 0.8905 0.8212
H -1.2210 -1.8607 -2.9568

**COP(=O)(OC)OCCC(C)=O, C6H13O5P**

Frequencies (harmonic, cm-1): 33, 39, 60, 77, 98, 113, 117, 121, 138, 165, 206, 234, 260, 296, 366, 374, 428, 456, 478, 513, 549, 614, 744, 772, 821, 867, 914, 963, 1004, 1046, 1086, 1095, 1116, 1139, 1192, 1199, 1204, 1220, 1220, 1245, 1295, 1334, 1386, 1408, 1431, 1451, 1474, 1484, 1486, 1486, 1509, 1510, 1514, 1519, 1525, 1778, 3040, 3044, 3056, 3060, 3071, 3096, 3113, 3129, 3140, 3152, 3166, 3167, 3169
Zero-point energy: 5.491 eV
Entropy at 298.15 K (vibrations below 60 cm^-1 counted as 60): 517.7 J/(mol K)
Rotational constants (GHz): 1.568, 0.476, 0.427

25
C6H13O5P
O -2.2274 -0.5071 0.8587
O 2.0004 1.9194 0.6828
H 2.0320 2.2544 -2.8416
H -2.2179 -3.2943 2.3315
C -0.5753 -2.1765 0.4436
O 2.1171 0.6275 -1.5585
H -0.3072 3.1585 0.5304
H 0.8009 -1.7307 -1.1550
H -1.3082 -2.1003 3.2414
C 0.0991 -1.2163 -0.5009
H -1.4968 3.0698 -0.7949
H -1.4676 1.7995 0.4500
H 0.1543 -2.6157 1.1248
C 2.7725 1.6307 -2.3453
H 3.3674 1.1036 -3.0826
O 0.0478 1.7631 -0.9665
H 3.4128 2.2413 -1.7130
C -0.8637 2.4956 -0.1273
C -1.6933 -1.5260 1.2371
P 1.3080 1.0928 -0.2910
H -3.0242 -1.7993 2.8874
O 0.8275 -0.2791 0.3073
H -1.0176 -3.0021 -0.1217
C -2.1025 -2.2243 2.5038
H -0.6380 -0.6845 -1.1004